# Computed geometry and vibrations (isolated molecules, Å, at the energy minimum)

## N#Cc1ncco1, C4H2N2O

9
N#Cc1ncco1
N -0.060 -1.133 -0.250
C 1.023 0.804 -0.477
C -1.850 -0.279 1.166
N -2.820 -0.347 1.791
C 1.035 -0.503 -0.822
H 1.652 1.648 -0.681
O -0.065 1.029 0.311
C -0.655 -0.184 0.394
H 1.739 -1.036 -1.432

Harmonic vibrations (cm^-1): 167, 177, 457, 544, 594, 621, 721, 785, 886, 930, 959, 1109, 1140, 1166, 1269, 1383, 1533, 1586, 2302, 3284, 3312
Zero-point energy: 149.1 kJ/mol
Entropy at 298.15 K (vibrations below 60 cm^-1 counted as 60): 310.9 J/(mol K)
Rotational constants (GHz): 9.673, 2.109, 1.731

## CC(=O)NCS(=O)(=O)NCC(C)C, C7H16N2O3S

29
CC(=O)NCS(=O)(=O)NCC(C)C
C -3.397 -0.768 0.990
H -1.001 2.162 -0.413
H -1.381 3.242 0.954
S 0.475 1.913 1.434
N -2.103 1.283 1.100
C -1.118 2.226 0.666
O 1.349 2.938 0.967
H 0.453 0.426 -1.188
H -3.507 -0.617 2.062
C 1.170 -2.140 -0.513
O 0.210 1.716 2.825
C 2.063 -0.946 -0.832
O -1.922 -0.023 -0.740
H -2.387 1.318 2.063
H 0.489 -0.278 1.250
H 3.152 -0.142 -2.530
H 2.950 -0.983 -0.194
C -2.402 0.173 0.363
H 0.932 -2.209 0.550
N 1.007 0.495 0.857
H -4.364 -0.615 0.513
C 2.498 -0.981 -2.291
C 1.350 0.372 -0.563
H 3.036 -1.902 -2.511
H 1.631 -0.934 -2.951
H 2.002 1.209 -0.803
H 1.666 -3.071 -0.786
H 0.233 -2.074 -1.069
H -3.082 -1.788 0.791

Harmonic vibrations (cm^-1): 21, 40, 47, 57, 77, 98, 115, 166, 193, 230, 240, 259, 278, 304, 334, 346, 409, 422, 470, 481, 493, 513, 555, 598, 629, 647, 769, 833, 851, 902, 936, 945, 975, 992, 996, 1021, 1060, 1101, 1148, 1168, 1182, 1188, 1206, 1244, 1278, 1289, 1329, 1335, 1373, 1389, 1409, 1412, 1413, 1428, 1448, 1456, 1478, 1493, 1497, 1503, 1514, 1515, 1525, 1555, 1748, 3023, 3026, 3032, 3044, 3059, 3087, 3096, 3106, 3111, 3117, 3118, 3139, 3159, 3160, 3580, 3648
Zero-point energy: 642.6 kJ/mol
Entropy at 298.15 K (vibrations below 60 cm^-1 counted as 60): 527.7 J/(mol K)
Rotational constants (GHz): 0.767, 0.570, 0.385

## Cc1ccc(C(=C=O)CCl)cc1, C10H9ClO

21
Cc1ccc(C(=C=O)CCl)cc1
C -0.470 0.286 0.895
H -1.167 -3.657 1.235
C 0.479 2.169 -0.428
O 1.375 3.003 -2.589
C 0.635 -0.217 -1.173
H -0.838 0.993 1.625
H 0.532 2.826 1.598
Cl -1.529 3.606 0.792
H 0.398 -4.025 0.513
H -1.033 -3.923 -0.503
C 0.211 0.733 -0.236
C -0.538 -3.486 0.364
H -1.240 -1.395 1.970
C -0.708 -1.073 1.085
C 0.386 -1.565 -0.978
H 0.725 -2.279 -1.718
C 0.949 2.612 -1.584
H 0.729 4.125 0.413
H 1.170 0.098 -2.061
C -0.287 -2.020 0.158
C 0.221 3.190 0.624

Harmonic vibrations (cm^-1): 10, 30, 73, 82, 104, 159, 221, 268, 332, 376, 409, 412, 448, 504, 552, 640, 650, 692, 716, 725, 818, 826, 842, 896, 955, 978, 1008, 1035, 1059, 1066, 1142, 1189, 1214, 1247, 1288, 1291, 1314, 1352, 1404, 1419, 1452, 1490, 1494, 1504, 1560, 1618, 1666, 2172, 3040, 3096, 3104, 3127, 3160, 3162, 3175, 3180, 3201
Zero-point energy: 424.4 kJ/mol
Entropy at 298.15 K (vibrations below 60 cm^-1 counted as 60): 455.4 J/(mol K)
Rotational constants (GHz): 1.315, 0.484, 0.368